Isomers, computed (isolated molecules, 298.15 K, ±0.2 kcal/mol)

C9H10FN:

| isomer | ΔH relative to the lowest isomer listed (kcal/mol) |
| --- | --- |
| F[N@]1C[C@@H]1Cc1ccccc1 | 0.0 |
| F[N@]1C[C@H]1Cc1ccccc1 | 0.0 |

C8H9NO3:

| isomer | ΔH relative to the lowest isomer listed (kcal/mol) |
| --- | --- |
| CC(=O)O[C@H](C=O)/C=C/CC#N | 0.0 |
| CC(=O)O[C@H](C=O)/C=C\CC#N | 1.9 |

C8H16N2O:

| isomer | ΔH relative to the lowest isomer listed (kcal/mol) |
| --- | --- |
| C[C@H]1CCNC[C@@H](C(N)=O)C1 | 0.0 |
| C[C@H]1CCNC[C@H](C(N)=O)C1 | 0.5 |

C13H17F3N2O:

| isomer | ΔH relative to the lowest isomer listed (kcal/mol) |
| --- | --- |
| C=Cc1cn([C@H](C[C@H](CO)C(F)(F)F)C2CC2)cn1 | 0.0 |
| C=Cc1cn([C@H](C[C@@H](CO)C(F)(F)F)C2CC2)cn1 | 0.0 |

C6H6ClFO:

| isomer | ΔH relative to the lowest isomer listed (kcal/mol) |
| --- | --- |
| C=C/C=C(\CF)C(=O)Cl | 0.0 |
| C=C/C=C(/CF)C(=O)Cl | 1.6 |

C14H19NO2:

| isomer | ΔH relative to the lowest isomer listed (kcal/mol) |
| --- | --- |
| N[C@H]1C[C@@H](Cc2ccccc2)CC[C@@H]1C(=O)O | 0.0 |
| N[C@H]1C[C@@H](Cc2ccccc2)CC[C@H]1C(=O)O | 0.3 |
| N[C@H]1C[C@H](Cc2ccccc2)CC[C@H]1C(=O)O | 1.9 |
| N[C@H]1C[C@H](Cc2ccccc2)CC[C@@H]1C(=O)O | 3.0 |